**Enthalpies of isomers (calculated, isolated molecules, 298.15 K)**

**C13H23NO4 (±0.8 kcal/mol)**

| isomer | relative enthalpy (kcal/mol) |
| --- | --- |
| CCO[C@@H]1C[C@H](C(=O)N[C@@H]2CCCCOC2)CO1 | 38.4 |
| CO[C@@H]1CC[C@@H]([C@H](O)[C@H]2CCC[C@@H]2NC(C)=O)O1 | 26.8 |
| CC(=O)N[C@@H]1CC[C@@H](O)C[C@H]([C@H](C)CC(=O)O)C1 | 0.0 |

**C9H7ClN4O3S2 (±0.3 kcal/mol)**

| isomer | relative enthalpy (kcal/mol) |
| --- | --- |
| N#C[C@@H]1CSC[C@@](OC(=O)c2nnsn2)(C(=O)Cl)C1 | 0.6 |
| N#C[C@@H]1CSC[C@](OC(=O)c2nnsn2)(C(=O)Cl)C1 | 0.0 |

**C8H9N3O2 (±0.2 kcal/mol)**

| isomer | relative enthalpy (kcal/mol) |
| --- | --- |
| CC(=O)[C@@H]1C[C@@H]1Oc1nccnn1 | 1.6 |
| CC(=O)[C@@H]1C[C@H]1Oc1nccnn1 | 0.0 |

**C17H18O (±0.3 kcal/mol)**

| isomer | relative enthalpy (kcal/mol) |
| --- | --- |
| OCC/C=C\c1cccc(Cc2ccccc2)c1 | 1.4 |
| OCC/C=C/c1cccc(Cc2ccccc2)c1 | 0.0 |

**C4H7N3O3S (±0.5 kcal/mol)**

| isomer | relative enthalpy (kcal/mol) |
| --- | --- |
| CS(=O)(=O)c1noc(CN)n1 | 42.3 |
| N#CCNS(=O)(=O)CC(N)=O | 0.0 |

**C12H16 (±0.2 kcal/mol)**

| isomer | relative enthalpy (kcal/mol) |
| --- | --- |
| C#CC/C=C\[C@@H]1C[C@@H]1C1CCC1 | 1.5 |
| C#CC/C=C\[C@@H]1C[C@H]1C1CCC1 | 1.2 |
| C#CC/C=C/[C@@H]1C[C@H]1C1CCC1 | 0.4 |
| C#CC/C=C/[C@@H]1C[C@@H]1C1CCC1 | 0.0 |

**C9H8FNO (±0.2 kcal/mol)**

| isomer | relative enthalpy (kcal/mol) |
| --- | --- |
| NC(=O)/C=C\c1ccc(F)cc1 | 4.1 |
| NC(=O)/C=C/c1ccc(F)cc1 | 0.0 |

**C12H12F3NO2 (±0.8 kcal/mol)**

| isomer | relative enthalpy (kcal/mol) |
| --- | --- |
| C=C(CO/C=C/OC(F)(F)F)c1ccc(N)cc1 | 3.9 |
| C=C(CO/C=C\c1ccc(N)cc1)OC(F)(F)F | 0.0 |